Proton affinities of CC(=O)Oc1cc2ccc(C(F)(F)F)cc2o1 (computed, gas phase, 298.15 K, from a machine-learned potential, ±0.6 kcal/mol)

ion formed,atom,proton affinity (kcal/mol)
CC(=[OH+])Oc1cc2ccc(C(F)(F)F)cc2o1,O,190.3